Computed forces (±0.009 eV/Å), one bond to hydrogen stretched or pressed. Atoms in the order of the SMILES, hydrogens last

molecule	bond	relaxed length (Å)	length (Å)	force on H, away from its neighbour (eV/Å)	energy above the relaxed shape (eV)
N/C=C/C=C/F	C2–H9	1.083	0.996	3.876	0.154
S=C(CCCl)OCCCl	C8–H17	1.085	0.955	6.559	0.376
O=C(O)CC(=O)O/N=C\Cl	O3–H11	0.976	1.267	-4.316	0.945
C=C/C=C/[C@H](C=O)C(=O)OC	C3–H15	1.087	1.304	-4.056	0.543
CC#C/C(C)=C/c1ccc(N)cc1	C6–H20	1.084	1.192	-2.709	0.161
C=C/C=C(/C(C)=O)C(=O)CC#N	C3–H16	1.084	1.193	-2.755	0.165